**Enthalpies of homolysis (calculated, gas phase, 298.15 K, some bonds left out, machine-learned potential, ±1.9 kJ/mol)**

**COC(=O)C(O)O**

bond  radicals formed                         enthalpy of homolysis (kJ/mol)
O-H   COC(=O)C([O])O + hydrogen atom ([H])    447
C-O   methoxy radical (C[O]) + O=[C]C(O)O     425
C-H   [CH2]OC(=O)C(O)O + hydrogen atom ([H])  419
C-C   CO[C]=O + O[CH]O                        379
C-O   COC(=O)[CH]O + hydroxyl radical ([OH])  355
C-H   COC(=O)[C](O)O + hydrogen atom ([H])    345

**COC(=O)C(O)OC**

bond  radicals formed                          enthalpy of homolysis (kJ/mol)
O-H   COC(=O)C([O])OC + hydrogen atom ([H])    455
C-O   methoxy radical (C[O]) + COC(O)[C]=O     428
C-H   [CH2]OC(=O)C(O)OC + hydrogen atom ([H])  419
C-H   [CH2]OC(O)C(=O)OC + hydrogen atom ([H])  409
C-O   CO[CH]C(=O)OC + hydroxyl radical ([OH])  379
C-C   CO[C]=O + CO[CH]O                        373
C-H   CO[C](O)C(=O)OC + hydrogen atom ([H])    358
C-O   COC(=O)C([O])O + methyl radical ([CH3])  356
C-O   COC(=O)[CH]O + methoxy radical (C[O])    318

**COC(=O)C(O)SC**

bond  radicals formed                          enthalpy of homolysis (kJ/mol)
O-H   COC(=O)C([O])SC + hydrogen atom ([H])    443
C-O   methoxy radical (C[O]) + CSC(O)[C]=O     425
C-H   [CH2]OC(=O)C(O)SC + hydrogen atom ([H])  418
C-H   [CH2]SC(O)C(=O)OC + hydrogen atom ([H])  397
C-C   CO[C]=O + CS[CH]O                        360
C-O   methyl radical ([CH3]) + CSC(O)C([O])=O  354
C-H   COC(=O)[C](O)SC + hydrogen atom ([H])    350
C-O   COC(=O)[CH]SC + hydroxyl radical ([OH])  343
C-S   COC(=O)C(O)[S] + methyl radical ([CH3])  317
C-S   COC(=O)[CH]O + C[S]                      243